# Computed conformers (isolated molecules, atoms numbered as in the SMILES, hydrogens last, ±0.1 kcal/mol)

## CP(C)O[C@@H](c1cnsc1)[C@H](CO)c1cn(CN)nn1

{"conformer": "1", "shape": "C1-P2-O4-C5 142°; P2-O4-C5-C6 151°; O4-C5-C6-C7 -174°; O4-C5-C11-C12 66°; C5-C11-C12-O13 53°", "delta_e_kcal_per_mol": 0.00}
{"conformer": "2", "shape": "C1-P2-O4-C5 133°; P2-O4-C5-C6 128°; O4-C5-C6-C7 43°; O4-C5-C11-C12 -176°; C5-C11-C12-O13 -56°", "delta_e_kcal_per_mol": 0.60}
{"conformer": "3", "shape": "C1-P2-O4-C5 -96°; P2-O4-C5-C6 130°; O4-C5-C6-C7 10°; O4-C5-C11-C12 59°; C5-C11-C12-O13 56°", "delta_e_kcal_per_mol": 0.71}
{"conformer": "4", "shape": "C1-P2-O4-C5 -109°; P2-O4-C5-C6 73°; O4-C5-C6-C7 48°; O4-C5-C11-C12 58°; C5-C11-C12-O13 -73°; hydrogen bond O13-H···O4 1.96 Å", "delta_e_kcal_per_mol": 0.75}
{"conformer": "5", "shape": "C1-P2-O4-C5 116°; P2-O4-C5-C6 163°; O4-C5-C6-C7 -168°; O4-C5-C11-C12 -64°; C5-C11-C12-O13 169°; hydrogen bond O13-H···N20 2.20 Å", "delta_e_kcal_per_mol": 1.24}

## CC#C/C=C/C=C/C=C/Cc1ccccc1

{"conformer": "1", "shape": "C4-C5-C6-C7 -180°; C6-C7-C8-C9 -180°; C8-C9-C10-C11 0°; C9-C10-C11-C12 89°", "delta_e_kcal_per_mol": 0.00}
{"conformer": "2", "shape": "C4-C5-C6-C7 180°; C6-C7-C8-C9 -180°; C8-C9-C10-C11 119°; C9-C10-C11-C12 117°", "delta_e_kcal_per_mol": 0.15}
{"conformer": "3", "shape": "C4-C5-C6-C7 180°; C6-C7-C8-C9 180°; C8-C9-C10-C11 -121°; C9-C10-C11-C12 44°", "delta_e_kcal_per_mol": 0.19}
{"conformer": "4", "shape": "C4-C5-C6-C7 179°; C6-C7-C8-C9 179°; C8-C9-C10-C11 -122°; C9-C10-C11-C12 45°", "delta_e_kcal_per_mol": 0.19}
{"conformer": "5", "shape": "C4-C5-C6-C7 180°; C6-C7-C8-C9 27°; C8-C9-C10-C11 116°; C9-C10-C11-C12 110°", "delta_e_kcal_per_mol": 3.22}

## CC#C/C=C/C=C/C=C\Cc1ccccc1

{"conformer": "1", "shape": "C4-C5-C6-C7 180°; C6-C7-C8-C9 179°; C8-C9-C10-C11 -109°; C9-C10-C11-C12 56°", "delta_e_kcal_per_mol": 0.00}
{"conformer": "2", "shape": "C4-C5-C6-C7 -179°; C6-C7-C8-C9 -178°; C8-C9-C10-C11 111°; C9-C10-C11-C12 123°", "delta_e_kcal_per_mol": 0.01}
{"conformer": "3", "shape": "C4-C5-C6-C7 -179°; C6-C7-C8-C9 -178°; C8-C9-C10-C11 109°; C9-C10-C11-C12 -58°", "delta_e_kcal_per_mol": 0.01}
{"conformer": "4", "shape": "C4-C5-C6-C7 -180°; C6-C7-C8-C9 -179°; C8-C9-C10-C11 64°; C9-C10-C11-C12 -149°", "delta_e_kcal_per_mol": 1.21}
{"conformer": "5", "shape": "C4-C5-C6-C7 180°; C6-C7-C8-C9 180°; C8-C9-C10-C11 -28°; C9-C10-C11-C12 -60°", "delta_e_kcal_per_mol": 1.65}

## CC#C/C=C/C=C\C=C/Cc1ccccc1

{"conformer": "1", "shape": "C4-C5-C6-C7 -180°; C6-C7-C8-C9 179°; C8-C9-C10-C11 -110°; C9-C10-C11-C12 56°", "delta_e_kcal_per_mol": 0.00}
{"conformer": "2", "shape": "C4-C5-C6-C7 -180°; C6-C7-C8-C9 179°; C8-C9-C10-C11 -111°; C9-C10-C11-C12 58°", "delta_e_kcal_per_mol": 0.00}
{"conformer": "3", "shape": "C4-C5-C6-C7 175°; C6-C7-C8-C9 -52°; C8-C9-C10-C11 -125°; C9-C10-C11-C12 66°", "delta_e_kcal_per_mol": 2.20}
{"conformer": "4", "shape": "C4-C5-C6-C7 -175°; C6-C7-C8-C9 53°; C8-C9-C10-C11 124°; C9-C10-C11-C12 104°", "delta_e_kcal_per_mol": 2.25}

## CC#C/C=C/C=C\C=C\Cc1ccccc1

{"conformer": "1", "shape": "C4-C5-C6-C7 -180°; C6-C7-C8-C9 180°; C8-C9-C10-C11 0°; C9-C10-C11-C12 88°", "delta_e_kcal_per_mol": 0.00}
{"conformer": "2", "shape": "C4-C5-C6-C7 -180°; C6-C7-C8-C9 179°; C8-C9-C10-C11 -2°; C9-C10-C11-C12 -88°", "delta_e_kcal_per_mol": 0.01}
{"conformer": "3", "shape": "C4-C5-C6-C7 180°; C6-C7-C8-C9 -180°; C8-C9-C10-C11 -120°; C9-C10-C11-C12 -105°", "delta_e_kcal_per_mol": 0.45}
{"conformer": "4", "shape": "C4-C5-C6-C7 -175°; C6-C7-C8-C9 44°; C8-C9-C10-C11 117°; C9-C10-C11-C12 115°", "delta_e_kcal_per_mol": 3.06}
{"conformer": "5", "shape": "C4-C5-C6-C7 -175°; C6-C7-C8-C9 43°; C8-C9-C10-C11 2°; C9-C10-C11-C12 86°", "delta_e_kcal_per_mol": 3.42}

## C#C/C=C/C=C/C=C/CC

{"conformer": "1", "shape": "C3-C4-C5-C6 180°; C5-C6-C7-C8 -180°; C7-C8-C9-C10 -118°", "delta_e_kcal_per_mol": 0.00}
{"conformer": "2", "shape": "C3-C4-C5-C6 180°; C5-C6-C7-C8 180°; C7-C8-C9-C10 0°", "delta_e_kcal_per_mol": 0.10}
{"conformer": "3", "shape": "C3-C4-C5-C6 -180°; C5-C6-C7-C8 28°; C7-C8-C9-C10 -119°", "delta_e_kcal_per_mol": 3.16}
{"conformer": "4", "shape": "C3-C4-C5-C6 -180°; C5-C6-C7-C8 28°; C7-C8-C9-C10 118°", "delta_e_kcal_per_mol": 3.17}
{"conformer": "5", "shape": "C3-C4-C5-C6 28°; C5-C6-C7-C8 31°; C7-C8-C9-C10 118°", "delta_e_kcal_per_mol": 6.39}